Proton affinities of CC(=O)CC(=O)N(C)CC#N, calculated (gas phase, 298.15 K, from a machine-learned potential, ±2 kJ/mol):

ion formed,atom,proton affinity (kJ/mol)
CC(=O)CC(=[OH+])N(C)CC#N,O,898